## Calculated reaction enthalpies from bond strengths (gas phase, 298.15 K, bond dissociation enthalpies in kcal/mol, from a machine-learned potential, ±0.6 kcal/mol)

COC1(S(C)(=O)=O)SCNC2CCCC21 + hydrogen chloride, Cl -> COC1(S(C)(=O)=O)SCNC2C(Cl)CCC21 + hydrogen, [H][H]
Broken: C-H in COC1(S(C)(=O)=O)SCNC2CCCC21 97.7, Cl-H in hydrogen chloride, Cl 103.0
Formed: C-Cl in COC1(S(C)(=O)=O)SCNC2C(Cl)CCC21 81.4, H-H in hydrogen, [H][H] 104.1
ΔH = 200.7 - 185.5 = 15.2 kcal/mol